Calculated proton affinities (gas phase, 298.15 K, ±0.02 eV)

CCc1ccccc1C(=O)N(CNc1cccc(C#N)c1)C(O)Cl

ion formed,atom,proton affinity (eV)
CCc1ccccc1C(=O)N(C[NH2+]c1cccc(C#N)c1)C(O)Cl,N,9.537
CCc1ccccc1C(=[OH+])N(CNc1cccc(C#N)c1)C(O)Cl,O,9.282
CCc1ccccc1C(=O)N(CNc1cccc(C#[NH+])c1)C(O)Cl,N,8.627

CCc1ncc(S)cn1

ion formed,atom,proton affinity (eV)
CCc1ncc(S)c[nH+]1,N,9.468
CCc1ncc([SH2+])cn1,S,7.811

NC(Br)CCc1ccc(C(F)(F)F)cc1

ion formed,atom,proton affinity (eV)
[NH3+]C(Br)CCc1ccc(C(F)(F)F)cc1,N,9.094

COP(=O)(OC)OCO

ion formed,atom,proton affinity (eV)
COP(=[OH+])(OC)OCO,O,9.168
COP(=O)(OCO)[OH+]C,O,8.107